# Electron affinities of radicals, computed (isolated molecules, 298.15 K, from a machine-learned potential, ±2 kJ/mol)

| radical | anion | electron affinity (kJ/mol) |
| --- | --- | --- |
| CN(C)c1nccc([NH])n1 | CN(C)c1nccc([NH-])n1 | 241.6 |
| CN(C)c1nccc([O])n1 | CN(C)c1nccc([O-])n1 | 301.4 |
| CN(C)c1nccc([S])n1 | CN(C)c1nccc([S-])n1 | 282.0 |